K14 clusters (machine-learned potential, ±0.05 eV), calculated

| isomer | shape | relative energy (eV) |
| --- | --- | --- |
| A | compact | 0.0 |
| B | round | 0.0 |

Isomer A (Å):
K -0.446 -4.401 1.250
K -3.279 -1.196 -0.374
K -1.156 1.623 -3.098
K 0.906 -0.076 0.748
K -0.975 -1.179 4.511
K 0.269 -2.592 -2.889
K 5.025 1.245 1.604
K 3.582 -0.922 5.115
K 3.944 -3.172 1.074
K 1.870 -4.775 4.840
K -2.331 2.850 1.145
K 3.293 0.633 -2.842
K 1.374 2.710 4.136
K 1.666 4.131 -0.516

Isomer B (Å):
atom,x,y,z
K,0.986,-3.009,-1.954
K,5.132,-1.444,-0.610
K,2.113,-3.072,2.559
K,4.836,3.199,-0.490
K,-2.197,-1.800,1.174
K,-3.801,4.532,-2.422
K,4.512,0.795,3.451
K,0.017,0.544,4.530
K,2.693,0.840,-3.865
K,-1.879,0.581,-2.830
K,1.330,0.701,0.339
K,1.644,4.439,2.632
K,0.565,4.510,-1.957
K,-2.513,2.829,1.390

---

Mg7 clusters (±0.05 eV)

| isomer | shape | neighbours per atom | mean bond (Å) | relative energy (eV) |
| --- | --- | --- | --- | --- |
| A | flattened | 4.6 | 3.16 | 0.0 |
| B | long | 3.7 | 3.14 | 0.2 |
| C | flattened | 3.7 | 3.13 | 0.2 |
| D | flattened | 3.4 | 3.13 | 0.3 |
| E | flattened | 3.7 | 3.11 | 0.5 |

Isomer A (Å):
Mg (2.27, -2.21, 0.82); Mg (1.83, -0.26, -1.77); Mg (-0.58, -1.72, -0.40); Mg (0.65, 0.45, 1.04); Mg (-1.09, 1.18, -1.46); Mg (-0.37, -1.98, 2.72); Mg (-2.45, 0.12, 1.32)

Isomer B (Å):
Mg 2.515 1.146 0.555
Mg -0.369 2.175 0.904
Mg 0.123 0.132 -1.358
Mg 2.199 -2.176 -0.820
Mg -0.756 -2.936 -0.877
Mg 0.367 -0.710 1.670
Mg 0.645 -2.059 -3.473

Isomer C (Å):
Mg -1.267 4.208 2.418
Mg 1.545 -0.888 0.822
Mg -0.791 3.408 -0.580
Mg -0.646 0.172 -1.018
Mg -2.691 1.842 0.912
Mg -2.924 1.791 -2.222
Mg 0.399 1.703 1.957

---

Na14 clusters (±0.5 kcal/mol)

| isomer | shape | neighbours per atom | mean bond (Å) | relative energy (kcal/mol) |
| --- | --- | --- | --- | --- |
| A | flattened | 6.0 | 3.63 | 0 |
| B | flattened | 5.7 | 3.62 | 2 |
| C | flattened | 5.6 | 3.62 | 2 |
| D | flattened | 5.3 | 3.60 | 3 |

Isomer A (Å):
atom,x,y,z
Na,0.165,0.528,0.974
Na,-3.200,-1.134,0.691
Na,-1.107,-0.755,-2.060
Na,-4.661,-1.346,3.893
Na,-0.079,-3.121,0.416
Na,-2.439,1.676,3.011
Na,-5.630,1.436,1.777
Na,0.777,2.314,-1.998
Na,-1.082,-1.571,3.483
Na,-2.821,2.051,-0.689
Na,2.372,-0.954,-1.394
Na,-0.561,4.152,0.820
Na,-4.040,4.656,1.599
Na,-3.071,-4.292,2.325

Isomer B (Å):
Na (3.23, -4.53, 1.96); Na (2.29, 1.94, -1.11); Na (2.82, -1.09, 0.67); Na (-3.44, 1.44, -0.28); Na (-1.61, -1.68, -1.04); Na (-0.19, 0.67, 0.97); Na (-0.83, 1.60, -2.69); Na (0.02, -2.75, 2.38); Na (1.46, -1.22, -2.69); Na (0.94, -4.03, -0.69); Na (-3.15, -1.19, 2.13); Na (2.29, 1.79, -4.65); Na (4.41, -3.42, -1.36); Na (4.74, -0.15, -2.69)

Isomer C (Å):
atom,x,y,z
Na,-0.759,-2.395,1.727
Na,-3.812,-0.067,0.088
Na,4.794,1.872,1.503
Na,1.547,3.457,1.463
Na,-1.541,3.172,-0.724
Na,2.145,1.021,-0.871
Na,-0.911,-0.155,-1.676
Na,1.520,-2.439,-0.911
Na,-2.358,-3.320,-1.163
Na,2.152,-0.425,2.313
Na,2.806,-4.048,1.938
Na,4.883,-1.542,0.414
Na,0.127,-5.588,0.134
Na,-0.900,0.966,1.767

---

S6 clusters (±0.05 eV)

| isomer | shape | neighbours per atom | mean bond (Å) | relative energy (eV) |
| --- | --- | --- | --- | --- |
| A | flattened | 2.0 | 2.06 | 0.0 |
| B | flattened | 2.0 | 2.08 | 0.6 |
| C | compact | 2.0 | 2.07 | 1.0 |
| D | flattened | 2.0 | 2.09 | 1.2 |
| E | long | 1.7 | 2.03 | 1.4 |

Isomer A (Å):
S (-0.10, 0.69, 1.42); S (-1.17, -0.51, 0.13); S (1.31, -0.53, -1.90); S (1.81, -0.04, 1.23); S (-0.60, 0.21, -1.71); S (2.37, 0.67, -0.62)

Isomer B (Å):
S (-0.09, 0.42, -0.31); S (1.85, -2.19, -0.61); S (-0.20, 0.23, 1.70); S (1.83, -0.01, -0.79); S (-0.04, -2.56, 0.03); S (-0.11, -1.94, 1.95)

Isomer C (Å):
S (-0.29, -2.51, -0.93); S (1.14, -1.34, -0.07); S (-2.27, 0.16, -1.85); S (0.24, -1.32, 1.78); S (-2.08, -1.31, -0.65); S (-1.39, -0.28, 1.22)